A relaxed molecule: calculated positions (Å); atoms in the order of the SMILES, hydrogens last

C=C[C@H](Br)C[C@@H](C=C)[C@@H]1CO1

atom x y z
C1 -0.365 -3.770 1.066
C2 0.322 -2.654 1.305
C3 0.479 -1.569 0.301
Br4 2.391 -1.454 -0.174
C5 0.000 -0.223 0.813
C6 0.077 0.915 -0.210
C7 -0.763 0.631 -1.418
C8 -0.277 0.432 -2.642
C9 -0.371 2.195 0.446
C10 0.316 3.459 0.202
O11 0.516 2.737 1.425
H12 -0.485 -4.528 1.825
H13 -0.819 -3.952 0.101
H14 0.783 -2.485 2.272
H15 -0.006 -1.832 -0.636
H16 0.569 0.057 1.700
H17 -1.043 -0.357 1.121
H18 1.118 1.039 -0.514
H19 -1.837 0.572 -1.255
H20 0.788 0.471 -2.833
H21 -0.928 0.221 -3.478
H22 -1.417 2.233 0.739
H23 -0.218 4.394 0.311
H24 1.168 3.468 -0.464

C3 [C@H]: H15, Br4, C5 anticlockwise seen from C2
C6 [C@@H]: H18, C7, C9 clockwise seen from C5